Computed bonds broken and formed (gas phase, 298.15 K, bond dissociation enthalpies in kJ/mol, from a machine-learned potential, ±2 kJ/mol)

CC#CCC(F)(F)F + S (hydrogen sulfide) -> CC#CCS + FC(F)F (fluoroform); broken C-C in CC#CCC(F)(F)F 367.9, S-H in S (hydrogen sulfide) 380.5; formed C-S in CC#CCS 257.1, C-H in FC(F)F (fluoroform) 446.1; ΔH 748.4 - 703.2 = 45.2 kJ/mol

CC(=O)CC#CCBr + OO (hydrogen peroxide) -> OCBr + CC(=O)CC#CO; broken C-C in CC(=O)CC#CCBr 513.0, O-O in OO (hydrogen peroxide) 209.5; formed C-O in OCBr 397.4, C-O in CC(=O)CC#CO 508.5; ΔH 722.5 - 905.9 = -183.4 kJ/mol

CC(=O)CC#CCC#N + N (ammonia) -> N#CN + CC#CCC(C)=O; broken C-C in CC(=O)CC#CCC#N 440.6, N-H in N (ammonia) 448.6; formed C-N in N#CN 489.3, C-H in CC#CCC(C)=O 380.9; ΔH 889.2 - 870.2 = 19.0 kJ/mol

CC(=O)CC#CCN + Cl (hydrogen chloride) -> CC(=O)Cl (acetyl chloride) + CC#CCN; broken C-C in CC(=O)CC#CCN 297.4, Cl-H in Cl (hydrogen chloride) 431.1; formed C-Cl in CC(=O)Cl (acetyl chloride) 352.4, C-H in CC#CCN 380.2; ΔH 728.5 - 732.6 = -4.1 kJ/mol

CC(=O)OCC#CCS + S (hydrogen sulfide) -> CC(=O)S + OCC#CCS; broken C-O in CC(=O)OCC#CCS 418.9, S-H in S (hydrogen sulfide) 380.5; formed C-S in CC(=O)S 310.1, O-H in OCC#CCS 444.6; ΔH 799.4 - 754.7 = 44.7 kJ/mol

CC(C)(C)CC#CCS + Cl (hydrogen chloride) -> SCC#CCCl + CC(C)C (isobutane); broken C-C in CC(C)(C)CC#CCS 321.2, Cl-H in Cl (hydrogen chloride) 431.1; formed C-Cl in SCC#CCCl 291.1, C-H in CC(C)C (isobutane) 404.9; ΔH 752.3 - 696.0 = 56.3 kJ/mol

CC(C)CC#CCBr + BrBr (bromine) -> BrCBr + CC(C)CC#CBr; broken C-C in CC(C)CC#CCBr 510.3, Br-Br in BrBr (bromine) 192.5; formed C-Br in BrCBr 274.0, C-Br in CC(C)CC#CBr 399.8; ΔH 702.8 - 673.8 = 29.0 kJ/mol

CC(C)CC#CCCO + CCl (chloromethane) -> CCO (ethanol) + CC(C)CC#CCCl; broken C-C in CC(C)CC#CCCO 319.9, C-Cl in CCl (chloromethane) 349.7; formed C-C in CCO (ethanol) 363.9, C-Cl in CC(C)CC#CCCl 293.2; ΔH 669.6 - 657.1 = 12.5 kJ/mol